# Computed reaction thermochemistry (isolated molecules, 298.15 K, ±0.4 to 1 kcal/mol)

reaction: heat of reaction (kcal/mol)
C#Cc1ccc(CO)[nH]1 → C#Cc1ccc(C=O)[nH]1 + [H][H]: 11.7
C#Cc1ccc(CO)[nH]1 + ClCl → C#Cc1ccc(C(O)Cl)[nH]1 + Cl: -32.5
C#Cc1ccc(CO)[nH]1 + C → C#C + Cc1ccc(CO)[nH]1: 8.2
C#Cc1ccc(CO)[nH]1 + ClCl → C#Cc1[nH]c(CO)cc1Cl + Cl: -26.9
FC(F)c1ccno1 + C → Cc1ccno1 + FCF: -0.7
FC(F)c1ccno1 + ClCl → FC(F)(Cl)c1ccno1 + Cl: -28.1
FC(F)c1ccno1 + O[N+](=O)[O-] → O=[N+]([O-])c1cnoc1C(F)F + O: -21.6
FC(F)c1ccno1 + ClCl → FC(F)c1oncc1Cl + Cl: -23.3
CC(=O)NC(C=O)NC(=O)c1ccccc1 + ClCl → CC(=O)NC(C=O)NC(=O)c1cccc(Cl)c1 + Cl: -28.8
CC(=O)NC(C=O)NC(=O)c1ccccc1 + O → CC(=O)O + NC(C=O)NC(=O)c1ccccc1: 4.5
CC(=O)NC(C=O)NC(=O)c1ccccc1 + CN → CN=CC(NC(C)=O)NC(=O)c1ccccc1 + O: -3.4
CC(=O)NC(C=O)NC(=O)c1ccccc1 + O[N+](=O)[O-] → CC(=O)NC(C=O)NC(=O)c1cccc([N+](=O)[O-])c1 + O: -29.1
CN(Cc1ccc([N+](=O)[O-])cc1)[N+](=O)[O-] + ClCl → CN(C(Cl)c1ccc([N+](=O)[O-])cc1)[N+](=O)[O-] + Cl: -28.7
CN(Cc1ccc([N+](=O)[O-])cc1)[N+](=O)[O-] + O[N+](=O)[O-] → CN(Cc1ccc([N+](=O)[O-])c([N+](=O)[O-])c1)[N+](=O)[O-] + O: -18.6
CN(Cc1ccc([N+](=O)[O-])cc1)[N+](=O)[O-] + O[N+](=O)[O-] → CN(Cc1ccc([N+](=O)[O-])cc1[N+](=O)[O-])[N+](=O)[O-] + O: -25.5
CN(Cc1ccc([N+](=O)[O-])cc1)[N+](=O)[O-] + ClCl → O=[N+]([O-])c1ccc(CN(CCl)[N+](=O)[O-])cc1 + Cl: -28.9
NCCBS + C → CBS + CCN: 0.7
NCCBS + ClCl → NCC(Cl)BS + Cl: -29.2
NCCBS + C → CCBS + CN: 4.5
NCCBS + ClCl → NC(Cl)CBS + Cl: -36.8
C#CCC(O)=CC(=O)CC(C)(C)C + ClCl → C#CCC(O)=CC(=O)CC(C)(C)CCl + Cl: -28.7
C#CCC(O)=CC(=O)CC(C)(C)C + C → C#CCC(O)=CC(C)=O + CC(C)(C)C: 1.5
C#CCC(O)=CC(=O)CC(C)(C)C + [H][H] → C#CCC(O)CC(=O)CC(C)(C)C: -15.2
C#CCC(O)=CC(=O)CC(C)(C)C + ClCl → C#CC(Cl)C(O)=CC(=O)CC(C)(C)C + Cl: -21.5